## Conformers, computed (isolated molecules, atoms numbered as in the SMILES, hydrogens last, ±0.4 kJ/mol)

### NNC[P@](CF)[C@H](c1nnno1)C(F)F

conformer: shape | energy above the lowest (kJ/mol)
1: H16-N1-N2-C3 -35°; N1-N2-C3-P4 -177°; N2-C3-P4-C5 174°; C3-P4-C5-F6 -41°; C3-P4-C7-C8 52° | 0.0
2: H16-N1-N2-C3 -85°; N1-N2-C3-P4 179°; N2-C3-P4-C5 -179°; C3-P4-C5-F6 -37°; C3-P4-C7-C8 65° | 6.9
3: H16-N1-N2-C3 -100°; N1-N2-C3-P4 -86°; N2-C3-P4-C5 48°; C3-P4-C5-F6 -69°; C3-P4-C7-C8 -49° | 8.4
4: H16-N1-N2-C3 -89°; N1-N2-C3-P4 -177°; N2-C3-P4-C5 180°; C3-P4-C5-F6 -51°; C3-P4-C7-C8 -48° | 9.4
5: H16-N1-N2-C3 60°; N1-N2-C3-P4 -83°; N2-C3-P4-C5 -81°; C3-P4-C5-F6 -50°; C3-P4-C7-C8 -178° | 20.0

### NNCS(=O)(=O)c1cc2cnnnc2cc1CO

1: H19-N1-N2-C3 -92°; N1-N2-C3-S4 70°; N2-C3-S4-O5 -27°; C3-S4-C7-C8 -106°; C15-C16-C17-O18 109°; hydrogen bond N1-H···O5 2.28 Å | 0.0
2: H19-N1-N2-C3 101°; N1-N2-C3-S4 -72°; N2-C3-S4-O5 -175°; C3-S4-C7-C8 76°; C15-C16-C17-O18 -119°; hydrogen bond N1-H···O18 2.13 Å; hydrogen bond O18-H···O6 1.91 Å | 4.9
3: H19-N1-N2-C3 40°; N1-N2-C3-S4 86°; N2-C3-S4-O5 -175°; C3-S4-C7-C8 -92°; C15-C16-C17-O18 126°; hydrogen bond O18-H···O5 2.05 Å | 9.8
4: H19-N1-N2-C3 -84°; N1-N2-C3-S4 77°; N2-C3-S4-O5 66°; C3-S4-C7-C8 100°; C15-C16-C17-O18 99°; hydrogen bond O18-H···O5 1.97 Å | 11.4
5: H19-N1-N2-C3 -157°; N1-N2-C3-S4 -77°; N2-C3-S4-O5 -63°; C3-S4-C7-C8 -93°; C15-C16-C17-O18 126°; hydrogen bond O18-H···O5 2.02 Å | 12.1